## Conformers, computed (gas phase, atoms numbered as in the SMILES, hydrogens last, ±0.4 kJ/mol)

### CC(C)(C)[C@@H](NC(=O)c1ccccc1)S(C)(=O)=O

conformer: shape | energy above the lowest (kJ/mol)
- 1: C1-C2-C5-N6 168°; C2-C5-N6-C7 -119°; C5-N6-C7-O8 7°; N6-C7-C9-C10 -155°; C2-C5-S15-C16 163° | 0.00
- 2: C1-C2-C5-N6 49°; C2-C5-N6-C7 -121°; C5-N6-C7-O8 2°; N6-C7-C9-C10 -20°; C2-C5-S15-C16 164° | 0.67
- 3: C1-C2-C5-N6 64°; C2-C5-N6-C7 -133°; C5-N6-C7-O8 19°; N6-C7-C9-C10 39°; C2-C5-S15-C16 96° | 13.64

### CC(C)(C)CNC(=O)c1ccccc1

- 1: C1-C2-C5-N6 -59°; C2-C5-N6-C7 103°; C5-N6-C7-O8 0°; N6-C7-C9-C10 26° | 0.00
- 2: C1-C2-C5-N6 59°; C2-C5-N6-C7 86°; C5-N6-C7-O8 -152°; N6-C7-C9-C10 45° | 15.83

### CC(C)[C@@H](NC(=O)c1ccccc1)C(N)=O

- 1: C1-C2-C4-N5 55°; C2-C4-N5-C6 -153°; C4-N5-C6-O7 0°; N5-C6-C8-C9 -24°; C2-C4-C14-N15 155°; hydrogen bond N15-H···O7 2.09 Å | 0.00
- 2: C1-C2-C4-N5 -52°; C2-C4-N5-C6 -149°; C4-N5-C6-O7 -4°; N5-C6-C8-C9 158°; C2-C4-C14-N15 173°; hydrogen bond N15-H···O7 2.00 Å | 2.15
- 3: C1-C2-C4-N5 -63°; C2-C4-N5-C6 -103°; C4-N5-C6-O7 9°; N5-C6-C8-C9 -19°; C2-C4-C14-N15 69° | 2.23
- 4: C1-C2-C4-N5 164°; C2-C4-N5-C6 -82°; C4-N5-C6-O7 3°; N5-C6-C8-C9 161°; C2-C4-C14-N15 75° | 4.01

### CC(C)[C@@H](O)NC(=O)c1ccccc1

- 1: C1-C2-C4-O5 -61°; C2-C4-O5-H23 -174°; C2-C4-N6-C7 178°; C4-N6-C7-O8 -4°; N6-C7-C9-C10 -160°; hydrogen bond O5-H···O8 2.18 Å | 0.00
- 2: C1-C2-C4-O5 56°; C2-C4-O5-H23 -176°; C2-C4-N6-C7 179°; C4-N6-C7-O8 -4°; N6-C7-C9-C10 165°; hydrogen bond O5-H···O8 2.16 Å | 2.16
- 3: C1-C2-C4-O5 -62°; C2-C4-O5-H23 -175°; C2-C4-N6-C7 179°; C4-N6-C7-O8 -4°; N6-C7-C9-C10 -15°; hydrogen bond O5-H···O8 2.18 Å | 2.68
- 4: C1-C2-C4-O5 58°; C2-C4-O5-H23 69°; C2-C4-N6-C7 -74°; C4-N6-C7-O8 1°; N6-C7-C9-C10 25°; hydrogen bond O5-H···O8 2.04 Å | 8.19
- 5: C1-C2-C4-O5 66°; C2-C4-O5-H23 -169°; C2-C4-N6-C7 86°; C4-N6-C7-O8 4°; N6-C7-C9-C10 -21° | 11.81